**Proton affinities (computed, isolated molecules, 298.15 K, ±0.02 eV)**

CC(C)(CS(C)(=O)=O)c1ccccc1

ion formed: atom, proton affinity (eV)
- CC(C)(CS(C)(=O)=[OH+])c1ccccc1: O, 8.864

CC(C)(CS)C(=O)O

- CC(C)(CS)C(O)=[OH+]: O, 8.714

CC(C)(CS)C(F)(F)F

- CC(C)(C[SH2+])C(F)(F)F: S, 8.121

CC(C)(CS)C(N)=O

- CC(C)(CS)C(N)=[OH+]: O, 9.344

CC(C)(CS)c1ccccc1

- CC(C)(C[SH2+])c1ccccc1: S, 8.582

CC(C)(C[N+](=O)[O-])C(N)=O

- CC(C)(C[N+](=O)[O-])C(N)=[OH+]: O, 9.172

CC(C)(Cc1ccccc1)C(N)=O

- CC(C)(Cc1ccccc1)C(N)=[OH+]: O, 9.442

CC(C)(Cc1ccccc1)S(C)(=O)=O

- CC(C)(Cc1ccccc1)S(C)(=O)=[OH+]: O, 8.936